A distorted molecule: computed positions (Å) and forces (eV/Å, ±0.009); atoms in the order of the SMILES, hydrogens last

C=C(C)/C=C\C(=O)OCO

Energy above the relaxed shape: 4.312 eV

20
positions, forces
C -2.897 1.255 -0.994 -16.682 6.799 1.830
C -1.857 0.904 -0.598 13.221 -4.881 5.222
C -1.045 0.436 -1.693 3.593 -4.395 -2.251
C -1.376 0.916 0.844 4.167 -3.318 -2.909
C -0.207 0.352 1.388 -3.571 2.813 2.073
C 0.761 -0.543 0.908 1.756 -2.954 -3.192
O 0.699 -1.430 0.067 -2.098 -0.144 -0.311
O 1.937 -0.397 1.430 2.532 0.717 3.421
C 2.962 -1.384 1.121 2.645 9.378 -3.996
O 3.267 -0.945 -0.362 -1.046 -3.287 2.300
H -3.351 1.367 -1.917 -0.200 -0.190 -1.718
H -3.659 1.646 -0.091 1.459 -0.789 -2.401
H 0.022 0.716 -1.639 -0.487 0.454 -0.289
H -1.514 0.653 -2.678 0.651 0.213 0.740
H -0.863 -0.778 -1.756 -0.834 2.750 0.595
H -1.921 1.387 1.531 -2.368 2.108 2.295
H -0.011 0.596 2.502 -0.495 -0.290 -1.955
H 3.901 -1.038 1.645 -1.419 -0.596 -0.407
H 2.642 -2.269 1.342 -1.758 -5.416 0.473
H 2.585 -1.498 -0.834 0.934 1.029 0.479